Calculated electron affinities of radicals (isolated molecules, 298.15 K, machine-learned potential, ±0.5 kcal/mol)

| radical | anion | electron affinity (kcal/mol) |
| --- | --- | --- |
| O=C(NC1CCC2CC[N]CCCC21)c1cnc2ccccc2c1 | O=C(NC1CCC2CC[N-]CCCC21)c1cnc2ccccc2c1 | 23.0 |
| COc1cccc(C(=O)[CH]N)c1 | COc1cccc(C(=O)[CH-]N)c1 | 32.4 |
| COc1cccc(C(=O)C[NH])c1 | COc1cccc(C(=O)C[NH-])c1 | 35.2 |
| [NH]CCNC(=O)OCF | [NH-]CCNC(=O)OCF | 35.4 |
| O=C([N]C1CCC2CCNCCCC21)c1cnc2ccccc2c1 | O=C([N-]C1CCC2CCNCCCC21)c1cnc2ccccc2c1 | 72.5 |
| NCC[N]C(=O)OCF | NCC[N-]C(=O)OCF | 73.5 |